Calculated electron affinities of radicals (isolated molecules, 298.15 K, ±0.4 kcal/mol)

radical             anion                electron affinity (kcal/mol)
[CH2]S(=O)C(C)(N)O  [CH2-]S(=O)C(C)(N)O  48.1